**Calculated bond strengths (isolated molecules, 298.15 K, machine-learned potential, ±0.03 eV)**

**O=C(O)CNC(=O)OCc1ccccc1**

bond: radicals formed | bond dissociation enthalpy (eV)
C-O: [O]C(=O)NCC(=O)O + benzyl radical, [CH2]c1ccccc1 | 3.327
C-H: O=C(O)[CH]NC(=O)OCc1ccccc1 + hydrogen atom, [H] | 3.591
C-C: O=[C]O + [CH2]NC(=O)OCc1ccccc1 | 3.708
C-H: O=C(O)CNC(=O)O[CH]c1ccccc1 + hydrogen atom, [H] | 3.711
C-N: [CH2]C(=O)O + [NH]C(=O)OCc1ccccc1 | 3.961
C-O: O=[C]NCC(=O)O + [O]Cc1ccccc1 | 4.303
C-N: [NH]CC(=O)O + O=[C]OCc1ccccc1 | 4.371
C-C: [CH2]OC(=O)NCC(=O)O + phenyl radical, [c]1ccccc1 | 4.389
N-H: O=C(O)C[N]C(=O)OCc1ccccc1 + hydrogen atom, [H] | 4.735
C-O: O=[C]CNC(=O)OCc1ccccc1 + hydroxyl radical, [OH] | 4.745
O-H: [O]C(=O)CNC(=O)OCc1ccccc1 + hydrogen atom, [H] | 4.788
C-H: O=C(O)CNC(=O)OCc1c[c]ccc1 + hydrogen atom, [H] | 4.857
C-H: O=C(O)CNC(=O)OCc1cc[c]cc1 + hydrogen atom, [H] | 4.860
C-H: O=C(O)CNC(=O)OCc1[c]cccc1 + hydrogen atom, [H] | 4.891

**CC(Oc1nnnn1C)C(C)(C)C**

C-O: C[CH]C(C)(C)C + Cn1nnnc1[O] | 3.099
C-C: C[CH]Oc1nnnn1C + tert-butyl radical, C[C](C)C | 3.764
C-N: CC(OC1=NN=N[N]1)C(C)(C)C + methyl radical, [CH3] | 3.783
C-C: C[C](C)C(C)Oc1nnnn1C + methyl radical, [CH3] | 3.790
C-C: methyl radical, [CH3] + Cn1nnnc1O[CH]C(C)(C)C | 3.922
C-H: [CH2]n1nnnc1OC(C)C(C)(C)C + hydrogen atom, [H] | 4.163
C-H: C[C](Oc1nnnn1C)C(C)(C)C + hydrogen atom, [H] | 4.327
C-H: [CH2]C(C)(C)C(C)Oc1nnnn1C + hydrogen atom, [H] | 4.433
C-H: [CH2]C(Oc1nnnn1C)C(C)(C)C + hydrogen atom, [H] | 4.443
C-O: CC([O])C(C)(C)C + Cn1[c]nnn1 | 4.966